**Computed reaction thermochemistry (gas phase, 298.15 K, ±0.02 to 0.05 eV)**

{"reaction": "N#CC1(Cl)CSc2nc[nH]c21 + hydrogen chloride (Cl) -> N#CC1CSc2nc[nH]c21 + chlorine (ClCl)", "type": "reverse of the chlorination of a saturated carbon", "delta_h_ev": 1.067, "gibbs_energy_of_reaction_ev": 1.046}
{"reaction": "hydrogen cyanide (C#N) + CC1CSc2nc[nH]c21 -> N#CC1CSc2nc[nH]c21 + methane (C)", "type": "reverse of the exchange of groups with methane", "delta_h_ev": -0.258, "gibbs_energy_of_reaction_ev": -0.249}
{"reaction": "N#CC1CS(=O)c2nc[nH]c21 + water (O) -> N#CC1CSc2nc[nH]c21 + hydrogen peroxide (OO)", "type": "reverse of the oxidation of the sulfur atom with hydrogen peroxide", "delta_h_ev": 2.151, "gibbs_energy_of_reaction_ev": 2.096}
{"reaction": "N#CC1c2[nH]cnc2SC1Cl + hydrogen chloride (Cl) -> N#CC1CSc2nc[nH]c21 + chlorine (ClCl)", "type": "reverse of the chlorination of a saturated carbon", "delta_h_ev": 1.108, "gibbs_energy_of_reaction_ev": 1.090}
{"reaction": "N#CC1CSc2nc(Cl)[nH]c21 + hydrogen chloride (Cl) -> N#CC1CSc2nc[nH]c21 + chlorine (ClCl)", "type": "reverse of the chlorination of the aromatic ring", "delta_h_ev": 1.157, "gibbs_energy_of_reaction_ev": 1.139}
{"reaction": "NC(=O)C1CSc2nc[nH]c21 -> N#CC1CSc2nc[nH]c21 + water (O)", "type": "reverse of the addition of water to the C≡N bond", "delta_h_ev": 0.939, "gibbs_energy_of_reaction_ev": 0.432}
{"reaction": "N#CC1CSc2nc([N+](=O)[O-])[nH]c21 + water (O) -> N#CC1CSc2nc[nH]c21 + nitric acid (O[N+](=O)[O-])", "type": "reverse of the nitration of the aromatic ring with nitric acid", "delta_h_ev": 1.079, "gibbs_energy_of_reaction_ev": 1.020}
{"reaction": "N#CC1Cc2c[nH]cc2C(Cl)C1C(=O)O + hydrogen chloride (Cl) -> N#CC1Cc2c[nH]cc2CC1C(=O)O + chlorine (ClCl)", "type": "reverse of the chlorination of a saturated carbon", "delta_h_ev": 1.253, "gibbs_energy_of_reaction_ev": 1.229}
{"reaction": "N#CC1Cc2c[nH]c([N+](=O)[O-])c2CC1C(=O)O + water (O) -> N#CC1Cc2c[nH]cc2CC1C(=O)O + nitric acid (O[N+](=O)[O-])", "type": "reverse of the nitration of the aromatic ring with nitric acid", "delta_h_ev": 1.386, "gibbs_energy_of_reaction_ev": 1.325}
{"reaction": "N#CC1Cc2c(c[nH]c2Cl)CC1C(=O)O + hydrogen chloride (Cl) -> N#CC1Cc2c[nH]cc2CC1C(=O)O + chlorine (ClCl)", "type": "reverse of the chlorination of the aromatic ring", "delta_h_ev": 1.205, "gibbs_energy_of_reaction_ev": 1.187}
{"reaction": "N#CC1Cc2c[nH]c(Cl)c2CC1C(=O)O + hydrogen chloride (Cl) -> N#CC1Cc2c[nH]cc2CC1C(=O)O + chlorine (ClCl)", "type": "reverse of the chlorination of the aromatic ring", "delta_h_ev": 1.197, "gibbs_energy_of_reaction_ev": 1.191}
{"reaction": "CNC(=O)C1Cc2c[nH]cc2CC1C#N + water (O) -> N#CC1Cc2c[nH]cc2CC1C(=O)O + methylamine (CN)", "type": "reverse of the condensation of the acid with methylamine", "delta_h_ev": 0.359, "gibbs_energy_of_reaction_ev": 0.348}
{"reaction": "N#CC1Cc2c[nH]cc2CC1(Cl)C(=O)O + hydrogen chloride (Cl) -> N#CC1Cc2c[nH]cc2CC1C(=O)O + chlorine (ClCl)", "type": "reverse of the chlorination of a saturated carbon", "delta_h_ev": 1.167, "gibbs_energy_of_reaction_ev": 1.136}
{"reaction": "COC(=O)C1Cc2c[nH]cc2CC1C#N + water (O) -> N#CC1Cc2c[nH]cc2CC1C(=O)O + methanol (CO)", "type": "reverse of the esterification with methanol", "delta_h_ev": 0.229, "gibbs_energy_of_reaction_ev": 0.171}
{"reaction": "hydrogen cyanide (C#N) + CC1Cc2c[nH]cc2CC1C(=O)O -> N#CC1Cc2c[nH]cc2CC1C(=O)O + methane (C)", "type": "reverse of the exchange of groups with methane", "delta_h_ev": -0.356, "gibbs_energy_of_reaction_ev": -0.324}
{"reaction": "hydrogen cyanide (C#N) + CC1NCCC(B(O)O)C1NN -> N#CC1NCCC(B(O)O)C1NN + methane (C)", "type": "reverse of the exchange of groups with methane", "delta_h_ev": -0.432, "gibbs_energy_of_reaction_ev": -0.427}
{"reaction": "N#CC1(Cl)NCCC(B(O)O)C1NN + hydrogen chloride (Cl) -> N#CC1NCCC(B(O)O)C1NN + chlorine (ClCl)", "type": "reverse of the chlorination of a saturated carbon", "delta_h_ev": 1.196, "gibbs_energy_of_reaction_ev": 1.147}
{"reaction": "NNC1C(B(O)O)CCNC1C(N)=O -> N#CC1NCCC(B(O)O)C1NN + water (O)", "type": "reverse of the addition of water to the C≡N bond", "delta_h_ev": 0.746, "gibbs_energy_of_reaction_ev": 0.223}
{"reaction": "N#CC1NCCC(Cl)(B(O)O)C1NN + hydrogen chloride (Cl) -> N#CC1NCCC(B(O)O)C1NN + chlorine (ClCl)", "type": "reverse of the chlorination of a saturated carbon", "delta_h_ev": 1.131, "gibbs_energy_of_reaction_ev": 1.106}
{"reaction": "NC(=O)C1NCCC1Cc1cccc2c1CCC(B(O)O)N2 -> N#CC1NCCC1Cc1cccc2c1CCC(B(O)O)N2 + water (O)", "type": "reverse of the addition of water to the C≡N bond", "delta_h_ev": 0.812, "gibbs_energy_of_reaction_ev": 0.363}
{"reaction": "N#CC1NCCC1Cc1cc([N+](=O)[O-])cc2c1CCC(B(O)O)N2 + water (O) -> N#CC1NCCC1Cc1cccc2c1CCC(B(O)O)N2 + nitric acid (O[N+](=O)[O-])", "type": "reverse of the nitration of the aromatic ring with nitric acid", "delta_h_ev": 1.266, "gibbs_energy_of_reaction_ev": 1.277}
{"reaction": "N#CC1NCCC1Cc1ccc(Cl)c2c1CCC(B(O)O)N2 + hydrogen chloride (Cl) -> N#CC1NCCC1Cc1cccc2c1CCC(B(O)O)N2 + chlorine (ClCl)", "type": "reverse of the chlorination of the aromatic ring", "delta_h_ev": 1.354, "gibbs_energy_of_reaction_ev": 1.394}
{"reaction": "hydrogen cyanide (C#N) + CC1NCCC1Cc1cccc2c1CCC(B(O)O)N2 -> N#CC1NCCC1Cc1cccc2c1CCC(B(O)O)N2 + methane (C)", "type": "reverse of the exchange of groups with methane", "delta_h_ev": -0.424, "gibbs_energy_of_reaction_ev": -0.355}
{"reaction": "CC1CCNC1C#N + Cc1cccc2c1CCC(B(O)O)N2 -> N#CC1NCCC1Cc1cccc2c1CCC(B(O)O)N2 + methane (C)", "type": "reverse of the exchange of groups with methane", "delta_h_ev": -0.170, "gibbs_energy_of_reaction_ev": 0.046}
{"reaction": "N#CC1(Cl)NCCC1Cc1cccc2c1CCC(B(O)O)N2 + hydrogen chloride (Cl) -> N#CC1NCCC1Cc1cccc2c1CCC(B(O)O)N2 + chlorine (ClCl)", "type": "reverse of the chlorination of a saturated carbon", "delta_h_ev": 1.301, "gibbs_energy_of_reaction_ev": 1.282}
{"reaction": "N#CC1NCCC1Cc1c([N+](=O)[O-])ccc2c1CCC(B(O)O)N2 + water (O) -> N#CC1NCCC1Cc1cccc2c1CCC(B(O)O)N2 + nitric acid (O[N+](=O)[O-])", "type": "reverse of the nitration of the aromatic ring with nitric acid", "delta_h_ev": 1.303, "gibbs_energy_of_reaction_ev": 1.237}
{"reaction": "N#CC1NCCC1Cc1cc(Cl)cc2c1CCC(B(O)O)N2 + hydrogen chloride (Cl) -> N#CC1NCCC1Cc1cccc2c1CCC(B(O)O)N2 + chlorine (ClCl)", "type": "reverse of the chlorination of the aromatic ring", "delta_h_ev": 1.262, "gibbs_energy_of_reaction_ev": 1.323}
{"reaction": "N#CC1SCC1(O)Cl + hydrogen chloride (Cl) -> N#CC1SCC1O + chlorine (ClCl)", "type": "reverse of the chlorination of a saturated carbon", "delta_h_ev": 1.244, "gibbs_energy_of_reaction_ev": 1.227}
{"reaction": "N#CC1C(O)CS1=O + water (O) -> N#CC1SCC1O + hydrogen peroxide (OO)", "type": "reverse of the oxidation of the sulfur atom with hydrogen peroxide", "delta_h_ev": 2.189, "gibbs_energy_of_reaction_ev": 2.150}
{"reaction": "N#CC1SCC1=O + hydrogen ([H][H]) -> N#CC1SCC1O", "type": "reverse of the loss of hydrogen from the alcohol", "delta_h_ev": -0.798, "gibbs_energy_of_reaction_ev": -0.391}
{"reaction": "NC(=O)C1SCC1O -> N#CC1SCC1O + water (O)", "type": "reverse of the addition of water to the C≡N bond", "delta_h_ev": 0.955, "gibbs_energy_of_reaction_ev": 0.447}
{"reaction": "N#CC1=CCS1 + water (O) -> N#CC1SCC1O", "type": "reverse of the loss of water", "delta_h_ev": -0.540, "gibbs_energy_of_reaction_ev": -0.041}
{"reaction": "N#CC1(Cl)SCC1O + hydrogen chloride (Cl) -> N#CC1SCC1O + chlorine (ClCl)", "type": "reverse of the chlorination of a saturated carbon", "delta_h_ev": 1.107, "gibbs_energy_of_reaction_ev": 1.078}
{"reaction": "hydrogen cyanide (C#N) + CC1SCC1O -> N#CC1SCC1O + methane (C)", "type": "reverse of the exchange of groups with methane", "delta_h_ev": -0.256, "gibbs_energy_of_reaction_ev": -0.231}
{"reaction": "N#CC1C=CS1 + water (O) -> N#CC1SCC1O", "type": "reverse of the loss of water", "delta_h_ev": -0.679, "gibbs_energy_of_reaction_ev": -0.182}